Conformers, computed (isolated molecules, atoms numbered as in the SMILES, hydrogens last, ±0.4 kJ/mol):

**NC(=O)c1c[nH]nc1O[C@H]1CCC[C@H]1NS(=O)(=O)c1ccccn1**

conformer	shape	ΔE (kJ/mol)
1	H25-N1-C2-O3 -3°; N1-C2-C4-C5 179°; N7-C8-O9-C10 5°; C8-O9-C10-C11 149°; C13-C14-N15-S16 -135°	0.0
2	H25-N1-C2-O3 5°; N1-C2-C4-C5 175°; N7-C8-O9-C10 -23°; C8-O9-C10-C11 154°; C13-C14-N15-S16 -94°	2.9
3	H25-N1-C2-O3 167°; N1-C2-C4-C5 174°; N7-C8-O9-C10 -7°; C8-O9-C10-C11 163°; C13-C14-N15-S16 -139°	6.7
4	H25-N1-C2-O3 11°; N1-C2-C4-C5 -28°; N7-C8-O9-C10 -42°; C8-O9-C10-C11 177°; C13-C14-N15-S16 -88°; hydrogen bond N15-H···O3 2.11 Å	7.9
5	H25-N1-C2-O3 168°; N1-C2-C4-C5 174°; N7-C8-O9-C10 -13°; C8-O9-C10-C11 166°; C13-C14-N15-S16 -133°	11.6

**Cc1ccc([SiH2]C[Si](C)(C)C)cc1**

conformer	shape	ΔE (kJ/mol)
1	C4-C5-Si6-C7 -67°; C5-Si6-C7-Si8 -52°; Si6-C7-Si8-C9 -165°	0.0
2	C4-C5-Si6-C7 -127°; C5-Si6-C7-Si8 75°; Si6-C7-Si8-C9 -170°	2.4
3	C4-C5-Si6-C7 86°; C5-Si6-C7-Si8 180°; Si6-C7-Si8-C9 -60°	4.3

**Cc1cnc(/C=N/[C@H]2NCC[C@H]2C(C)(C)C)c2ncccc12**

conformer	shape	ΔE (kJ/mol)
1	N4-C5-C6-N7 -12°; C6-N7-C8-N9 119°; C11-C12-C13-C14 -71°	0.0
2	N4-C5-C6-N7 11°; C6-N7-C8-N9 118°; C11-C12-C13-C14 49°	0.6
3	N4-C5-C6-N7 150°; C6-N7-C8-N9 113°; C11-C12-C13-C14 167°	3.7
4	N4-C5-C6-N7 -22°; C6-N7-C8-N9 -10°; C11-C12-C13-C14 -73°	4.3
5	N4-C5-C6-N7 -141°; C6-N7-C8-N9 116°; C11-C12-C13-C14 -69°	5.4

**Cc1cnc(/C=N/[C@H]2NCC[C@@H]2C(C)(C)C)c2ncccc12**

conformer	shape	ΔE (kJ/mol)
1	N4-C5-C6-N7 26°; C6-N7-C8-N9 129°; C11-C12-C13-C14 175°	0.0
2	N4-C5-C6-N7 -3°; C6-N7-C8-N9 128°; C11-C12-C13-C14 175°	0.2
3	N4-C5-C6-N7 -144°; C6-N7-C8-N9 123°; C11-C12-C13-C14 58°	4.8
4	N4-C5-C6-N7 140°; C6-N7-C8-N9 127°; C11-C12-C13-C14 58°	5.0

**Cc1cnc(/C=N\[C@H]2NCC[C@H]2C(C)(C)C)c2ncccc12**

conformer	shape	ΔE (kJ/mol)
1	N4-C5-C6-N7 -50°; C6-N7-C8-N9 101°; C11-C12-C13-C14 169°	0.0
2	N4-C5-C6-N7 -56°; C6-N7-C8-N9 106°; C11-C12-C13-C14 -73°	0.1
3	N4-C5-C6-N7 57°; C6-N7-C8-N9 107°; C11-C12-C13-C14 60°	6.1
4	N4-C5-C6-N7 -91°; C6-N7-C8-N9 -4°; C11-C12-C13-C14 48°	9.5

**Cc1cnc(/C=N\[C@H]2NCC[C@@H]2C(C)(C)C)c2ncccc12**

conformer	shape	ΔE (kJ/mol)
1	N4-C5-C6-N7 120°; C6-N7-C8-N9 117°; C11-C12-C13-C14 57°	0.0
2	N4-C5-C6-N7 -59°; C6-N7-C8-N9 139°; C11-C12-C13-C14 176°	2.5
3	N4-C5-C6-N7 42°; C6-N7-C8-N9 111°; C11-C12-C13-C14 172°	8.2
4	N4-C5-C6-N7 -46°; C6-N7-C8-N9 96°; C11-C12-C13-C14 -54°	8.6
5	N4-C5-C6-N7 44°; C6-N7-C8-N9 133°; C11-C12-C13-C14 -171°	10.5